**Computed conformers (gas phase, atoms numbered as in the SMILES, hydrogens last, ±0.1 kcal/mol)**

**CC(=O)CC(=O)/C=C/[C@@H](O)F**

conformer,shape,energy above the lowest (kcal/mol)
1,C1-C2-C4-C5 -79°; C2-C4-C5-O6 95°; C4-C5-C7-C8 7°; C7-C8-C9-O10 12°; C8-C9-O10-H20 -171°,0.00
2,C1-C2-C4-C5 77°; C2-C4-C5-O6 -95°; C4-C5-C7-C8 -8°; C7-C8-C9-O10 128°; C8-C9-O10-H20 -174°,0.58
3,C1-C2-C4-C5 64°; C2-C4-C5-O6 -102°; C4-C5-C7-C8 -5°; C7-C8-C9-O10 11°; C8-C9-O10-H20 -171°,0.75
4,C1-C2-C4-C5 85°; C2-C4-C5-O6 -98°; C4-C5-C7-C8 172°; C7-C8-C9-O10 14°; C8-C9-O10-H20 -170°,1.02

**CC(=O)CC(=O)/C=C\[C@@H](O)F**

conformer,shape,energy above the lowest (kcal/mol)
1,C1-C2-C4-C5 65°; C2-C4-C5-O6 -116°; C4-C5-C7-C8 -147°; C7-C8-C9-O10 -63°; C8-C9-O10-H20 53°; hydrogen bond O10-H···O6 1.82 Å,0.00
2,C1-C2-C4-C5 -89°; C2-C4-C5-O6 96°; C4-C5-C7-C8 -154°; C7-C8-C9-O10 -62°; C8-C9-O10-H20 53°; hydrogen bond O10-H···O6 1.81 Å,0.11
3,C1-C2-C4-C5 89°; C2-C4-C5-O6 -100°; C4-C5-C7-C8 163°; C7-C8-C9-O10 78°; C8-C9-O10-H20 -78°; hydrogen bond O10-H···O6 2.08 Å,1.51
4,C1-C2-C4-C5 162°; C2-C4-C5-O6 -106°; C4-C5-C7-C8 161°; C7-C8-C9-O10 78°; C8-C9-O10-H20 -76°; hydrogen bond O10-H···O6 2.07 Å,2.21

**CC(=O)CC(=O)/C=C/[C@@H](O)Oc1ccccc1**

conformer,shape,energy above the lowest (kcal/mol)
1,C1-C2-C4-C5 78°; C2-C4-C5-O6 -97°; C4-C5-C7-C8 -5°; C7-C8-C9-O10 107°; C8-C9-O10-H26 53°,0.00
2,C1-C2-C4-C5 76°; C2-C4-C5-O6 -94°; C4-C5-C7-C8 -9°; C7-C8-C9-O10 14°; C8-C9-O10-H26 61°,0.16
3,C1-C2-C4-C5 -76°; C2-C4-C5-O6 3°; C4-C5-C7-C8 -4°; C7-C8-C9-O10 12°; C8-C9-O10-H26 61°,1.27
4,C1-C2-C4-C5 168°; C2-C4-C5-O6 -101°; C4-C5-C7-C8 1°; C7-C8-C9-O10 19°; C8-C9-O10-H26 56°,1.72
5,C1-C2-C4-C5 73°; C2-C4-C5-O6 -5°; C4-C5-C7-C8 -179°; C7-C8-C9-O10 108°; C8-C9-O10-H26 59°,2.20

**CC(=O)CC(=O)/C=C\[C@@H](O)Oc1ccccc1**

conformer,shape,energy above the lowest (kcal/mol)
1,C1-C2-C4-C5 76°; C2-C4-C5-O6 -84°; C4-C5-C7-C8 -130°; C7-C8-C9-O10 -71°; C8-C9-O10-H26 53°; hydrogen bond O10-H···O6 1.90 Å,0.00
2,C1-C2-C4-C5 -167°; C2-C4-C5-O6 108°; C4-C5-C7-C8 -144°; C7-C8-C9-O10 -64°; C8-C9-O10-H26 54°; hydrogen bond O10-H···O6 1.83 Å,1.36
3,C1-C2-C4-C5 143°; C2-C4-C5-O6 -118°; C4-C5-C7-C8 -165°; C7-C8-C9-O10 -55°; C8-C9-O10-H26 57°; hydrogen bond O10-H···O6 1.78 Å,2.39
4,C1-C2-C4-C5 -87°; C2-C4-C5-O6 101°; C4-C5-C7-C8 -162°; C7-C8-C9-O10 103°; C8-C9-O10-H26 59°,2.86
5,C1-C2-C4-C5 72°; C2-C4-C5-O6 1°; C4-C5-C7-C8 154°; C7-C8-C9-O10 176°; C8-C9-O10-H26 65°,3.78

**CC(=O)CC(=O)/C=C\[C@@H](O)P(C)C**

conformer,shape,energy above the lowest (kcal/mol)
1,C1-C2-C4-C5 76°; C2-C4-C5-O6 -2°; C4-C5-C7-C8 174°; C7-C8-C9-O10 -26°; C8-C9-O10-H22 44°; hydrogen bond O10-H···O6 1.74 Å,0.00
2,C1-C2-C4-C5 -85°; C2-C4-C5-O6 105°; C4-C5-C7-C8 -172°; C7-C8-C9-O10 -43°; C8-C9-O10-H22 53°; hydrogen bond O10-H···O6 1.76 Å,0.80
3,C1-C2-C4-C5 83°; C2-C4-C5-O6 -97°; C4-C5-C7-C8 -178°; C7-C8-C9-O10 -32°; C8-C9-O10-H22 46°; hydrogen bond O10-H···O6 1.75 Å,0.97
4,C1-C2-C4-C5 76°; C2-C4-C5-O6 -3°; C4-C5-C7-C8 175°; C7-C8-C9-O10 -30°; C8-C9-O10-H22 47°; hydrogen bond O10-H···O6 1.75 Å,2.04
5,C1-C2-C4-C5 -170°; C2-C4-C5-O6 109°; C4-C5-C7-C8 -162°; C7-C8-C9-O10 137°; C8-C9-O10-H22 80°,2.38

**CC(=O)CC(=O)/C=C\[C@@H](O)c1ccco1**

conformer,shape,energy above the lowest (kcal/mol)
1,C1-C2-C4-C5 76°; C2-C4-C5-O6 -4°; C4-C5-C7-C8 160°; C7-C8-C9-O10 73°; C8-C9-O10-H24 -72°; hydrogen bond O10-H···O6 1.99 Å,0.00
2,C1-C2-C4-C5 164°; C2-C4-C5-O6 -108°; C4-C5-C7-C8 158°; C7-C8-C9-O10 73°; C8-C9-O10-H24 -70°; hydrogen bond O10-H···O6 1.98 Å,0.03
3,C1-C2-C4-C5 -85°; C2-C4-C5-O6 97°; C4-C5-C7-C8 -160°; C7-C8-C9-O10 -57°; C8-C9-O10-H24 58°; hydrogen bond O10-H···O6 1.81 Å,0.11
4,C1-C2-C4-C5 -85°; C2-C4-C5-O6 103°; C4-C5-C7-C8 -169°; C7-C8-C9-O10 -44°; C8-C9-O10-H24 55°; hydrogen bond O10-H···O6 1.77 Å,0.43